Vibrations, calculated (isolated molecules, harmonic):

CC(=O)O/N=C\C=C\N1CCCC1, C9H14N2O2:

Harmonic vibrations (cm^-1): 29, 48, 48, 56, 125, 149, 161, 179, 195, 233, 256, 320, 337, 439, 523, 546, 552, 574, 576, 677, 707, 821, 831, 866, 888, 898, 923, 932, 940, 972, 985, 992, 1032, 1053, 1068, 1151, 1163, 1197, 1204, 1219, 1258, 1267, 1278, 1315, 1322, 1330, 1352, 1356, 1376, 1401, 1406, 1437, 1471, 1481, 1497, 1504, 1526, 1537, 1664, 1684, 1818, 3008, 3016, 3057, 3062, 3071, 3074, 3088, 3124, 3132, 3151, 3152, 3155, 3181, 3234
Zero-point energy: 596.0 kJ/mol
Entropy at 298.15 K (vibrations below 60 cm^-1 counted as 60): 488.3 J/(mol K)
Rotational constants (GHz): 2.331, 0.263, 0.239

NC(=O)CC(=O)/C=C\O, C5H7NO3:

Harmonic vibrations (cm^-1): 31, 54, 104, 194, 294, 336, 372, 394, 447, 524, 540, 589, 661, 693, 785, 831, 893, 914, 947, 974, 1030, 1114, 1123, 1163, 1210, 1289, 1334, 1373, 1403, 1462, 1498, 1611, 1640, 1686, 1773, 3057, 3156, 3189, 3239, 3286, 3563, 3711
Zero-point energy: 325.9 kJ/mol
Entropy at 298.15 K (vibrations below 60 cm^-1 counted as 60): 390.6 J/(mol K)
Rotational constants (GHz): 4.147, 0.853, 0.755

N#C[C@H]1C[C@H](Cl)CC[C@H]1S, C7H10ClNS:

Harmonic vibrations (cm^-1): 82, 97, 130, 196, 230, 255, 263, 283, 296, 385, 398, 436, 476, 611, 632, 723, 792, 822, 873, 900, 920, 949, 987, 1014, 1044, 1090, 1118, 1139, 1199, 1221, 1245, 1261, 1294, 1303, 1328, 1335, 1359, 1386, 1388, 1402, 1487, 1495, 1504, 2288, 2690, 3035, 3042, 3053, 3055, 3082, 3085, 3107, 3110, 3118
Zero-point energy: 418.8 kJ/mol
Entropy at 298.15 K (vibrations below 60 cm^-1 counted as 60): 415.2 J/(mol K)
Rotational constants (GHz): 1.827, 0.576, 0.500

N#C[C@H]1C[C@H](Cl)CC[C@@H]1S, C7H10ClNS:

Harmonic vibrations (cm^-1): 71, 97, 126, 205, 215, 247, 266, 323, 338, 386, 391, 454, 515, 552, 611, 717, 775, 808, 867, 906, 922, 967, 975, 1048, 1064, 1085, 1108, 1135, 1184, 1202, 1247, 1260, 1294, 1314, 1322, 1361, 1369, 1387, 1390, 1403, 1478, 1490, 1499, 2291, 2698, 3030, 3043, 3045, 3054, 3070, 3103, 3106, 3111, 3114
Zero-point energy: 418.9 kJ/mol
Entropy at 298.15 K (vibrations below 60 cm^-1 counted as 60): 415.2 J/(mol K)
Rotational constants (GHz): 1.377, 0.706, 0.559

N#C[C@H]1C[C@@H](Cl)CC[C@H]1S, C7H10ClNS:

Harmonic vibrations (cm^-1): 79, 110, 117, 193, 217, 228, 267, 316, 327, 368, 404, 431, 537, 552, 600, 716, 789, 809, 860, 915, 937, 959, 963, 1042, 1070, 1091, 1100, 1154, 1170, 1216, 1242, 1263, 1306, 1308, 1328, 1340, 1366, 1383, 1394, 1398, 1488, 1492, 1504, 2292, 2702, 3025, 3031, 3056, 3066, 3073, 3089, 3100, 3113, 3126
Zero-point energy: 418.8 kJ/mol
Entropy at 298.15 K (vibrations below 60 cm^-1 counted as 60): 415.6 J/(mol K)
Rotational constants (GHz): 1.432, 0.660, 0.538

N#C[C@H]1C[C@@H](Cl)CC[C@@H]1S, C7H10ClNS:

Harmonic vibrations (cm^-1): 76, 108, 124, 188, 229, 257, 257, 282, 300, 383, 392, 446, 471, 536, 568, 762, 799, 820, 877, 907, 920, 964, 1014, 1037, 1063, 1104, 1107, 1151, 1174, 1214, 1243, 1267, 1300, 1306, 1314, 1350, 1368, 1381, 1392, 1398, 1490, 1497, 1506, 2291, 2697, 3030, 3042, 3047, 3055, 3065, 3075, 3099, 3109, 3118
Zero-point energy: 418.5 kJ/mol
Entropy at 298.15 K (vibrations below 60 cm^-1 counted as 60): 417.5 J/(mol K)
Rotational constants (GHz): 1.648, 0.578, 0.442